Tautomeric equilibria, calculated (gas phase, 298.15 K, ±1.7 kJ/mol):

tautomer A: tautomer B | ΔH (A to B) (kJ/mol) | ΔG (A to B) (kJ/mol)
C=C1N=CC(C(=O)O)N1: Cc1nc(C(=O)O)c[nH]1 | -124.4 | -126.1
C=C1NC=C(C(=O)O)N1: Cc1nc(C(=O)O)c[nH]1 | -109.2 | -108.6
CC1=NC(C(=O)O)C=N1: Cc1nc(C(=O)O)c[nH]1 | -84.5 | -85.5
C=c1ncc(=C(O)O)[nH]1: Cc1nc(C(=O)O)c[nH]1 | -203.6 | -204.6